Computed acidities (isolated molecules, 298.15 K, ±0.02 eV):

CC(C)CC#CCC#N

ion formed	atom	deprotonation enthalpy (eV)
CC(C)CC#C[CH-]C#N	C	15.296

N#CC1CC(S)CCC1=O

ion formed	atom	deprotonation enthalpy (eV)
N#CC1CC([S-])CCC1=O	S	14.440
N#C[C-]1CC(S)CCC1=O	C	14.556
N#CC1CC(S)C[CH-]C1=O	C	15.163

CC(=O)NCC(=O)C(=O)CCC(=O)O

ion formed	atom	deprotonation enthalpy (eV)
CC(=O)NCC(=O)C(=O)CCC(=O)[O-]	O	13.968
CC(=O)NCC(=O)C(=O)[CH-]CC(=O)O	C	14.058
CC(=O)N[CH-]C(=O)C(=O)CCC(=O)O	C	14.622
CC(=O)NCC(=O)C(=O)C[CH-]C(=O)O	C	15.109

CON=Cc1nc(C(C=CN)OC)ns1

ion formed	atom	deprotonation enthalpy (eV)
CON=Cc1nc(C(C=C[NH-])OC)ns1	N	15.813

COOCC(=O)OCC=O

ion formed	atom	deprotonation enthalpy (eV)
COOCC(=O)O[CH-]C=O	C	15.419